# Acidities (calculated, gas phase, 298.15 K, ±0.02 eV)

## C=Cc1ncccc1S

{"ion_formed": "C=Cc1ncccc1[S-]", "atom": "S", "deprotonation_enthalpy_ev": 14.402}

## CCc1cccnc1N

{"ion_formed": "CCc1cccnc1[NH-]", "atom": "N", "deprotonation_enthalpy_ev": 15.678}

## CCc1ncccc1S

{"ion_formed": "CCc1ncccc1[S-]", "atom": "S", "deprotonation_enthalpy_ev": 14.489}

## COc1cccnc1O

{"ion_formed": "COc1cccnc1[O-]", "atom": "O", "deprotonation_enthalpy_ev": 14.970}